Electron affinities of radicals (computed, isolated molecules, 298.15 K, ±2 kJ/mol):

radical	anion	electron affinity (kJ/mol)
N#Cc1ccc(C[C](Cl)C=O)cc1	N#Cc1ccc(C[C-](Cl)C=O)cc1	242.4